## Computed bond lengths and angles (isolated molecules, atoms numbered as in the SMILES, hydrogens last)

### C=Cc1cnnc2cnncc12

bond	length (Å)
C1=C2	1.336
C2-C3	1.466
C3:C4	1.384
C4:N5	1.353
N5:N6	1.306
N6:C7	1.356
C7:C8	1.423
C8:N9	1.305
N9:N10	1.373
N10:C11	1.306
C11:C12	1.425
C12:C3	1.409
C12:C7	1.396
C1-H13	1.081
C1-H14	1.079
C2-H15	1.082
C4-H16	1.081
C8-H17	1.082
C11-H18	1.082

angle	value (degrees)
C1-C2-C3	123.6
C2-C3-C4	122.3
C2-C3-C12	122.9
C4-C3-C12	114.8
C3-C4-N5	125.2
C4-N5-N6	120.2
N5-N6-C7	118.2
N6-C7-C8	118.6
N6-C7-C12	124.3
C8-C7-C12	117.1
C7-C8-N9	123.8
C8-N9-N10	119.3
N9-N10-C11	119.9
N10-C11-C12	124.1

### CO[C@H]1CCC[C@](CS(C)(=O)=O)(OCc2nn[nH]c2N)C1

bond	length (Å)
C1-O2	1.410
O2-C3	1.419
C3-C4	1.522
C4-C5	1.526
C5-C6	1.523
C6-C7	1.535
C7-C8	1.536
C8-S9	1.787
S9-C10	1.766
S9=O11	1.437
S9=O12	1.434
C7-O13	1.421
O13-C14	1.423
C14-C15	1.481
C15:N16	1.362
N16:N17	1.297
N17:N18	1.354
N18:C19	1.349
C19-N20	1.383
C7-C21	1.525
C21-C3	1.520
C19:C15	1.377
C1-H22	1.086
C1-H23	1.092
C1-H24	1.094
C3-H25	1.096
C4-H26	1.094
C4-H27	1.090
C5-H28	1.090
C5-H29	1.092
C6-H30	1.094
C6-H31	1.091
C8-H32	1.091
C8-H33	1.091
C10-H34	1.086
C10-H35	1.088
C10-H36	1.085
C14-H37	1.095
C14-H38	1.092
N18-H39	1.004
N20-H40	1.013
N20-H41	1.008
C21-H42	1.090
C21-H43	1.094

angle	value (degrees)
C1-O2-C3	113.3
O2-C3-C4	112.4
O2-C3-C21	105.5
C4-C3-C21	111.3
C3-C4-C5	110.7
C4-C5-C6	110.5
C5-C6-C7	111.1
C6-C7-C8	107.3
C6-C7-O13	111.2
C6-C7-C21	109.6
C8-C7-O13	112.5
C8-C7-C21	112.3
O13-C7-C21	104.0
C7-C8-S9	120.0

### O=C(c1nnno1)[C@H]1CCCc2cncnc21

bond	length (Å)
O1=C2	1.204
C2-C3	1.504
C3:N4	1.297
N4:N5	1.378
N5:N6	1.250
N6:O7	1.415
C2-C8	1.512
C8-C9	1.534
C9-C10	1.525
C10-C11	1.524
C11-C12	1.504
C12:C13	1.391
C13:N14	1.332
N14:C15	1.333
C15:N16	1.330
N16:C17	1.338
O7:C3	1.320
C17-C8	1.507
C17:C12	1.390
C8-H18	1.093
C9-H19	1.092
C9-H20	1.089
C10-H21	1.093
C10-H22	1.089
C11-H23	1.091
C11-H24	1.093
C13-H25	1.084
C15-H26	1.081

angle	value (degrees)
O1-C2-C3	119.1
O1-C2-C8	124.1
C3-C2-C8	116.7
C2-C3-N4	126.9
C2-C3-O7	119.8
N4-C3-O7	113.3
C3-N4-N5	103.8
N4-N5-N6	111.7
N5-N6-O7	107.5
N6-O7-C3	103.7
C2-C8-C9	111.6
C2-C8-C17	110.9
C9-C8-C17	112.6
C8-C9-C10	109.6

### C[Si](C)(C)/C=C/[C@H]1C[C@H]1F

bond	length (Å)
C1-Si2	1.870
Si2-C3	1.867
Si2-C4	1.869
Si2-C5	1.860
C5=C6	1.341
C6-C7	1.473
C7-C8	1.528
C8-C9	1.480
C9-F10	1.367
C9-C7	1.498
C1-H11	1.091
C1-H12	1.091
C1-H13	1.091
C3-H14	1.091
C3-H15	1.091
C3-H16	1.091
C4-H17	1.091
C4-H18	1.090
C4-H19	1.091
C5-H20	1.090
C6-H21	1.086
C7-H22	1.081
C8-H23	1.079
C8-H24	1.080
C9-H25	1.079

angle	value (degrees)
C1-Si2-C3	109.9
C1-Si2-C4	109.0
C1-Si2-C5	109.2
C3-Si2-C4	110.0
C3-Si2-C5	109.4
C4-Si2-C5	109.3
Si2-C5-C6	124.1
C5-C6-C7	124.5
C6-C7-C8	118.7
C6-C7-C9	119.6
C8-C7-C9	58.5
C7-C8-C9	59.7
C8-C9-F10	117.3
C8-C9-C7	61.7